Computed conformers (gas phase, atoms numbered as in the SMILES, hydrogens last, ±0.1 kcal/mol)

C[C@H]1CC[C@H]2S[C@](Cl)(CCO)CCC[C@@H]2C1

conformer	shape	energy above the lowest (kcal/mol)
1	S6-C7-C9-C10 50°; C7-C9-C10-O11 -83°; C9-C10-O11-H30 63°	0.00
2	S6-C7-C9-C10 -58°; C7-C9-C10-O11 82°; C9-C10-O11-H30 -40°	0.84
3	S6-C7-C9-C10 -54°; C7-C9-C10-O11 -66°; C9-C10-O11-H30 -172°	1.50
4	S6-C7-C9-C10 62°; C7-C9-C10-O11 88°; C9-C10-O11-H30 -64°	1.68
5	S6-C7-C9-C10 59°; C7-C9-C10-O11 -175°; C9-C10-O11-H30 -179°	2.26

C[C@H]1CC[C@H]2S[C@@](Cl)(CCO)CCC[C@H]2C1

conformer	shape	energy above the lowest (kcal/mol)
1	S6-C7-C9-C10 -60°; C7-C9-C10-O11 84°; C9-C10-O11-H30 -67°; C1 on C2 axial; S6 on C5 equatorial; C14 on C15 axial	0.00
2	S6-C7-C9-C10 -61°; C7-C9-C10-O11 82°; C9-C10-O11-H30 -65°	0.41
3	S6-C7-C9-C10 -70°; C7-C9-C10-O11 -91°; C9-C10-O11-H30 66°; C1 on C2 axial; S6 on C5 equatorial; C14 on C15 axial	0.69
4	S6-C7-C9-C10 -70°; C7-C9-C10-O11 -90°; C9-C10-O11-H30 66°	1.21
5	S6-C7-C9-C10 -60°; C7-C9-C10-O11 -175°; C9-C10-O11-H30 -178°	1.98